Reaction thermochemistry (calculated, isolated molecules, 298.15 K, machine-learned potential, ±3 kJ/mol)

{"reaction": "OCCc1cccs1 (2-(2-hydroxyethyl)thiophene) + O[N+](=O)[O-] (nitric acid) → O=[N+]([O-])c1ccsc1CCO + O (water)", "delta_h_kj_per_mol": -120}